**Calculated enthalpies of isomers (gas phase, 298.15 K)**

C11H14N3OPS (±1.1 kJ/mol)

isomer: relative enthalpy (kJ/mol)
CP(C)c1[nH]cc(C(=O)[C@@H]2C[C@@H](N)S2)c1C#N: 0
CP(C)c1[nH]cc(C(=O)[C@@H]2C[C@H](N)S2)c1C#N: 1

C2H8N2O2S (±1.4 kJ/mol)

NCCS(N)(=O)=O: 0
CS(=O)(=O)NCN: 9
CNS(=O)(=O)CN: 27

C10H9NO4 (±1 kJ/mol)

O=C(/C=C(\O)[N+](=O)[O-])Cc1ccccc1: 0
O=C(/C=C(/O)[N+](=O)[O-])Cc1ccccc1: 39

C14H21ClN2O2 (±3 kJ/mol)

CO[C@@]1(NCc2ccccc2Cl)NCC[C@@H]1CCO: 0
Cc1cc(O[C@H]2CC[C@H](NN)CC2)c(O)c(Cl)c1C: 26

C13H23N3OS (±1.2 kJ/mol)

C[C@@]12CC[C@@H](CN)[C@H](CCO)[C@@]1(C#N)SCNC2: 0
C[C@@]12CC[C@@H](CN)[C@H](CCO)[C@]1(C#N)SCNC2: 3
C[C@@]12CC[C@@H](CN)[C@@H](CCO)[C@@]1(C#N)SCNC2: 5
C[C@@]12CC[C@@H](CN)[C@@H](CCO)[C@]1(C#N)SCNC2: 23

C4H4FNOS (±1.5 kJ/mol)

COc1csc(F)n1: 0
COc1cnsc1F: 62
CSc1cc(F)no1: 101

C6H14O4S (±0.9 kJ/mol)

C[S@@](=O)C[C@H](O)[C@H](O)CCO: 0
C[S@@](=O)C[C@@H](O)[C@@H](O)CCO: 1
C[S@@](=O)C[C@H](O)[C@@H](O)CCO: 4
C[S@@](=O)C[C@@H](O)[C@H](O)CCO: 5

C18H29NO3S2 (±4 kJ/mol)

O=C(O)/C=C/[C@@]1(NCC[C@@H]2CCO[C@@H]3CSCC[C@@H]3C2)CCSC1: 0
CS[C@@]12CCO[C@@H]1[C@@H](C[C@@H]1C[C@@H](/C=N\O)[C@H]3CCCC[C@@H]3S1)CO2: 129
O=[N+]([O-])[C@@H]1OC[C@@H](C[C@@H]2C[C@@H](/C=C/C3CCCCC3)CCS2)CS1: 288